A distorted molecule: computed positions (Å) and forces (kcal/mol/Å, ±0.2); atoms in the order of the SMILES, hydrogens last

CS(=O)(=O)CC(=O)/C=C(\O)Br:

Energy above the relaxed shape: 63.8 kcal/mol

18
positions, forces
C -0.301 2.426 -0.100 21.3 113.0 -19.2
S -1.301 1.336 0.644 -85.9 -87.1 56.1
O -1.964 1.831 1.857 22.3 8.0 -44.8
O -2.128 0.614 -0.330 29.8 30.0 20.7
C -0.175 0.129 1.373 -0.3 -20.0 -32.6
C 0.533 -0.639 0.327 128.5 178.1 -5.3
O 1.611 -0.101 -0.260 -16.4 -6.8 44.9
C 0.098 -1.639 -0.288 -204.5 -265.5 -55.6
C 0.660 -2.462 -1.243 79.8 52.9 -30.5
O 1.827 -2.077 -1.743 -6.9 3.4 18.6
Br 0.024 -4.018 -2.084 -4.3 13.2 15.1
H -1.032 3.259 -0.536 33.0 -39.9 19.2
H 0.270 1.984 -0.964 -7.0 9.6 31.0
H 0.275 2.985 0.786 -17.4 -32.0 -52.4
H -0.834 -0.558 1.895 0.7 8.6 13.1
H 0.607 0.617 1.890 6.0 14.6 28.4
H -0.964 -2.197 -0.023 57.2 44.0 -0.9
H 2.120 -1.147 -1.204 -35.5 -24.3 -5.7